# Bond dissociation enthalpies, computed (gas phase, 298.15 K, some bonds left out, ±0.5 kcal/mol)

## Sc1ccc(S)nn1

bond	radicals formed	bond dissociation enthalpy (kcal/mol)
S-H	[S]c1ccc(S)nn1 + [H]	85.6
C-S	[SH] + Sc1cc[c]nn1	86.2
C-H	Sc1[c]cc(S)nn1 + [H]	111.8

## Sc1cccnn1

bond	radicals formed	bond dissociation enthalpy (kcal/mol)
C-S	[SH] + [c]1cccnn1	86.0
S-H	[S]c1cccnn1 + [H]	87.4
C-H	Sc1cc[c]nn1 + [H]	109.4
C-H	Sc1[c]ccnn1 + [H]	111.4
C-H	Sc1c[c]cnn1 + [H]	111.6

## Brc1cc(Br)on1

bond	radicals formed	bond dissociation enthalpy (kcal/mol)
C-Br	[Br] + Brc1c[c]no1	82.6
C-Br	Brc1c[c]on1 + [Br]	84.1
C-H	Brc1[c]c(Br)on1 + [H]	123.6

## C#Cc1cc(C#C)on1

bond	radicals formed	bond dissociation enthalpy (kcal/mol)
C-H	C#Cc1[c]c(C#C)on1 + [H]	122.7
C-H	[C]#Cc1cc(C#C)no1 + [H]	131.9
C-H	[C]#Cc1cc(C#C)on1 + [H]	134.2
C-C	[C]#C + C#Cc1c[c]no1	141.6
C-C	C#Cc1c[c]on1 + [C]#C	144.1

## C#Cc1cc(C#N)on1

bond	radicals formed	bond dissociation enthalpy (kcal/mol)
C-H	C#Cc1[c]c(C#N)on1 + [H]	123.3
C-C	C#Cc1c[c]on1 + [C]#N	133.6
C-H	[C]#Cc1cc(C#N)on1 + [H]	134.6
C-C	[C]#C + N#Cc1c[c]no1	142.0

## C#Cc1cc(C)no1

bond	radicals formed	bond dissociation enthalpy (kcal/mol)
C-H	C#Cc1cc([CH2])no1 + [H]	93.6
C-C	C#Cc1c[c]no1 + [CH3]	110.3
C-C	[C]#C + Cc1c[c]on1	143.8

## C#Cc1cc(C=O)no1

bond	radicals formed	bond dissociation enthalpy (kcal/mol)
C-H	C#Cc1cc([C]=O)no1 + [H]	93.1
C-C	C#Cc1c[c]no1 + [CH]=O	100.9
C-H	C#Cc1[c]c(C=O)no1 + [H]	123.5
C-H	[C]#Cc1cc(C=O)no1 + [H]	132.6
C-C	[C]#C + O=Cc1c[c]on1	144.7

## C#Cc1cc(CC)no1

bond	radicals formed	bond dissociation enthalpy (kcal/mol)
C-C	C#Cc1cc([CH2])no1 + [CH3]	81.2
C-H	C#Cc1cc([CH]C)no1 + [H]	90.0
C-H	C#Cc1cc(C[CH2])no1 + [H]	101.8
C-C	C#Cc1c[c]no1 + [CH2]C	109.0
C-H	C#Cc1[c]c(CC)no1 + [H]	121.4
C-H	[C]#Cc1cc(CC)no1 + [H]	131.0
C-C	[C]#C + CCc1c[c]on1	143.8